# Reaction enthalpies from bond strengths, computed (gas phase, 298.15 K, bond dissociation enthalpies in kJ/mol, from a machine-learned potential, ±2 kJ/mol)

COC(=O)CC(=O)CF + O -> COO + O=CCC(=O)CF: ΔH 358.7 kJ/mol
  broken: O-C in COC(=O)CC(=O)CF 421.4, O-H in O 496.4
  formed: O-O in COO 184.3, C-H in O=CCC(=O)CF 374.8